## Proton affinities (calculated, isolated molecules, 298.15 K, ±2 kJ/mol)

### cyanomethylcyclohexane, N#CCC1CCCCC1

| ion formed | atom | proton affinity (kJ/mol) |
| --- | --- | --- |
| [NH+]#CCC1CCCCC1 | N | 810.4 |

### carbamoylcyclohexane, NC(=O)C1CCCCC1

| ion formed | atom | proton affinity (kJ/mol) |
| --- | --- | --- |
| NC(=[OH+])C1CCCCC1 | O | 895.4 |

### NC1CCC(Br)CC1

| ion formed | atom | proton affinity (kJ/mol) |
| --- | --- | --- |
| [NH3+]C1CCC(Br)CC1 | N | 922.2 |

### aminocyclohexane, NC1CCCCC1

| ion formed | atom | proton affinity (kJ/mol) |
| --- | --- | --- |
| [NH3+]C1CCCCC1 | N | 934.0 |